**Bonds broken and formed (computed, gas phase, 298.15 K, bond dissociation enthalpies in kJ/mol, ±2 kJ/mol)**

CSc1cccc(S(C)(=O)=O)n1 + hydrogen fluoride (F) -> CS(=O)(=O)c1cccc(F)n1 + methanethiol (CS)
Broken: C-S in CSc1cccc(S(C)(=O)=O)n1 359.9, F-H in hydrogen fluoride (F) 570.3
Formed: C-F in CS(=O)(=O)c1cccc(F)n1 529.3, S-H in methanethiol (CS) 360.3
ΔH = 930.2 - 889.6 = 40.6 kJ/mol